Ring cut from different solids and heated, 1.5 ps at each temperature, computed:

| cut from | atoms | 300 K | 700 K | 1100 K | 1600 K | 2200 K |
| --- | --- | --- | --- | --- | --- | --- |
| silicon carbide | C20H72Si20 | holds its shape | holds its shape | bends but holds | bends but holds | bends but holds |
| silicon | H68Si34 | holds its shape | holds its shape | bends but holds | bends but holds | folds up |
| germanium | Ge36H70 | holds its shape | holds its shape | holds its shape | bends but holds | loses a piece |
| copper | Cu46 | loses its shape without heat | loses its shape without heat | loses its shape without heat | loses its shape without heat | loses its shape without heat |
| silver chloride | Ag16Cl16 | loses its shape without heat | loses its shape without heat | loses its shape without heat | loses its shape without heat | loses its shape without heat |
| table salt | Na12Cl12 | loses its shape without heat | loses its shape without heat | loses its shape without heat | loses its shape without heat | loses its shape without heat |
| silver | Ag42 | loses its shape without heat | loses its shape without heat | loses its shape without heat | loses its shape without heat | loses its shape without heat |
| magnesium oxide | Mg24O24 | loses its shape without heat | loses its shape without heat | loses its shape without heat | loses its shape without heat | loses its shape without heat |
| potassium bromide | K14Br14 | bends but holds | bends but holds | folds up | bends but holds | rearranges |
| gold | Au44 | loses its shape without heat | loses its shape without heat | loses its shape without heat | loses its shape without heat | loses its shape without heat |
| calcium oxide | Ca19O19 | bends but holds | folds up | folds up | folds up | bends but holds |
| diamond | C32H64 | holds its shape | bends but holds | bends but holds | folds up | bends but holds |
| lithium fluoride | Li14F14 | loses its shape without heat | loses its shape without heat | loses its shape without heat | loses its shape without heat | loses its shape without heat |

Snake cut from table salt, Na15Cl15:

Root-mean-square spreads of the atoms along three axes (Å): as cut 6.6 × 2.0 × 1.4, relaxed 3.8 × 2.2 × 1.4

Energy released: 17.6 eV, ±2%

As cut (Å):
Na 0.00 0.01 -0.01
Cl 2.77 0.01 -0.05
Na 2.73 0.01 2.77
Na 2.75 2.73 0.03
Cl 2.76 2.77 2.76
Cl 5.51 2.76 0.01
Na 5.52 2.74 2.76
Na 5.52 5.47 0.01
Na 8.27 2.77 -0.01
Cl 8.25 2.74 2.73
Cl 10.98 -2.76 0.01
Na 10.98 0.03 0.02
Cl 10.96 -0.01 2.76
Cl 11.01 2.73 0.00
Na 11.01 2.73 2.76
Na 13.74 -2.68 0.01
Cl 13.76 -2.77 2.77
Cl 13.72 0.01 -0.01
Na 13.78 0.02 2.74
Na 16.48 -5.52 -0.00
Cl 16.54 -5.52 2.77
Cl 16.48 -2.79 0.04
Na 16.47 -2.78 2.74
Cl 19.25 -5.47 -0.04
Na 19.26 -2.76 0.01
Cl 19.28 -2.76 2.75
Cl 19.29 -0.04 -0.01
Na 19.23 0.00 2.72
Cl 21.99 -2.77 0.00
Na 21.97 -2.76 2.71

Relaxed (Å):
Na (9.86, -2.47, 0.82); Cl (7.90, -0.75, 1.41); Na (9.07, -0.59, 3.90); Na (6.41, 1.15, 2.42); Cl (7.34, 1.22, 4.81); Cl (7.68, 3.20, 1.40); Na (8.92, 3.19, 3.92); Na (9.56, 4.96, 0.89); Na (9.59, 1.33, 0.67); Cl (10.59, 5.15, 3.24); Cl (11.38, -0.50, -0.21); Na (13.13, 1.48, -0.75); Cl (10.76, 1.37, 3.19); Cl (11.29, 3.35, -0.23); Na (12.35, 3.37, 2.33); Na (13.27, -2.33, -0.88); Cl (10.89, -2.48, 3.30); Cl (14.29, 1.63, 1.67); Na (12.54, -0.43, 2.37); Na (13.54, -5.94, -0.57); Cl (14.60, -6.00, 1.77); Cl (11.51, -4.35, -0.11); Na (12.71, -4.22, 2.37); Cl (15.12, -4.20, -1.72); Na (16.69, -2.13, -2.09); Cl (14.36, -2.22, 1.68); Cl (14.91, -0.25, -1.74); Na (15.99, -0.26, 0.80); Cl (17.86, -2.07, 0.21); Na (16.18, -4.04, 0.88)

Windmill cut from diamond, C14H22, heated, 1.5 ps at each temperature:

temperature (K)  bonds left from before heating  pieces  outcome
300              100%                            1       holds its shape
700              100%                            1       holds its shape
1100             100%                            1       holds its shape
1600             100%                            1       holds its shape
2200             100%                            1       holds its shape